Computed electron affinities of radicals (isolated molecules, 298.15 K, from a machine-learned potential, ±0.5 kcal/mol):

| radical | anion | electron affinity (kcal/mol) |
| --- | --- | --- |
| [CH2]C(=O)OC1CC(=O)N(CC)C1 | [CH2-]C(=O)OC1CC(=O)N(CC)C1 | 48.7 |